Enthalpies of isomers, calculated (isolated molecules, 298.15 K)

C15H21ClN2O2 (±0.3 kcal/mol):

| isomer | enthalpy above the lowest of these (kcal/mol) |
| --- | --- |
| CCOc1ccc([C@H](C(N)=O)[C@@H]2CCCNC2)c(Cl)c1 | 0.0 |
| CCOc1ccc([C@H](C(N)=O)[C@H]2CCCNC2)c(Cl)c1 | 2.4 |

C8H17O2P (±0.2 kcal/mol):

| isomer | enthalpy above the lowest of these (kcal/mol) |
| --- | --- |
| CP(C)(=O)[C@H]1CCC[C@@H]1CO | 0.0 |
| CP(C)(=O)[C@H]1CCC[C@H]1CO | 0.6 |

C10H9N3 (±0.6 kcal/mol):

| isomer | enthalpy above the lowest of these (kcal/mol) |
| --- | --- |
| Nc1cnc(-c2ccccc2)cn1 | 0.0 |
| N#Cc1cc2cccc(CN)c2[nH]1 | 2.6 |
| c1ccc(Nc2cnccn2)cc1 | 9.7 |
| N#C/C=C\C=N\c1ccc(N)cc1 | 27.4 |
| C#Cc1nc2ccc(CN)cc2[nH]1 | 37.0 |

C7H9FO2 (±0.2 kcal/mol):

| isomer | enthalpy above the lowest of these (kcal/mol) |
| --- | --- |
| C=CO[C@H](C=O)/C=C/CF | 0.0 |
| C=CO[C@H](C=O)/C=C\CF | 2.3 |

C7H14BrP (±0.4 kcal/mol):

| isomer | enthalpy above the lowest of these (kcal/mol) |
| --- | --- |
| CP(C)[C@H]1CC[C@H](Br)C1 | 0.0 |
| C=C(C)C[C@H](Br)P(C)C | 12.9 |
| C=CC[C@H](Br)CP(C)C | 15.6 |
| C=C[C@H](Br)CCP(C)C | 15.9 |
| C=CCC[C@H](Br)P(C)C | 16.2 |

C12H11NO2 (±0.2 kcal/mol):

| isomer | enthalpy above the lowest of these (kcal/mol) |
| --- | --- |
| O=[N+]([O-])/C=C/C=C/C=C/c1ccccc1 | 0.0 |
| O=[N+]([O-])/C=C/C=C\C=C\c1ccccc1 | 1.5 |
| O=[N+]([O-])/C=C/C=C/C=C\c1ccccc1 | 2.5 |
| O=[N+]([O-])/C=C/C=C\C=C/c1ccccc1 | 4.2 |

C10H11FO (±0.2 kcal/mol):

| isomer | enthalpy above the lowest of these (kcal/mol) |
| --- | --- |
| F[C@H](Cc1ccccc1)[C@H]1CO1 | 0.0 |
| F[C@H](Cc1ccccc1)[C@@H]1CO1 | 0.2 |

C8H17NO (±0.2 kcal/mol):

| isomer | enthalpy above the lowest of these (kcal/mol) |
| --- | --- |
| CO[C@@H]1CC[C@@H](CN)CC1 | 0.0 |
| CO[C@@H]1CC[C@H](CN)CC1 | 0.1 |